Tautomers (calculated, isolated molecules, 298.15 K, ±0.011 to 0.02 eV)

tautomer A: tautomer B; ΔH (A to B) (eV); ΔG (A to B) (eV)
C#Cc1ccc2nc(C#C)[nH]c2c1: C#Cc1ccc2[nH]c(C#C)nc2c1; 0.008; 0.007
CC(=O)OC1CCCC(C(C)C)O1: C=C(O)OC1CCCC(C(C)C)O1; 1.086; 1.128
CSC(C)=S: C=C(S)SC; 0.501; 0.501